# Conformers (computed, isolated molecules, atoms numbered as in the SMILES, hydrogens last, ±0.004 eV)

## CC(=O)O[C@@H]1CC[C@@H](C#N)[C@H](Cl)C1

| conformer | shape | ΔE (eV) |
| --- | --- | --- |
| 1 | C1-C2-O4-C5 -180°; C2-O4-C5-C6 -157°; O4 on C5 equatorial; C9 on C8 equatorial; Cl12 on C11 equatorial | 0.000 |
| 2 | C1-C2-O4-C5 -180°; C2-O4-C5-C6 64°; O4 on C5 equatorial; C9 on C8 equatorial; Cl12 on C11 equatorial | 0.107 |
| 3 | C1-C2-O4-C5 -176°; C2-O4-C5-C6 -164° | 0.200 |
| 4 | C1-C2-O4-C5 180°; C2-O4-C5-C6 -162° | 0.238 |
| 5 | C1-C2-O4-C5 -180°; C2-O4-C5-C6 -80° | 0.240 |

## CC(=O)NCCB(O)O

| conformer | shape | ΔE (eV) |
| --- | --- | --- |
| 1 | C1-C2-N4-C5 176°; C2-N4-C5-C6 100°; N4-C5-C6-B7 -69°; C5-C6-B7-O8 177°; C6-B7-O8-H18 179°; hydrogen bond O9-H···O3 1.78 Å | 0.000 |
| 2 | C1-C2-N4-C5 176°; C2-N4-C5-C6 101°; N4-C5-C6-B7 -69°; C5-C6-B7-O8 178°; C6-B7-O8-H18 -1°; hydrogen bond O9-H···O3 1.80 Å | 0.135 |
| 3 | C1-C2-N4-C5 179°; C2-N4-C5-C6 75°; N4-C5-C6-B7 178°; C5-C6-B7-O8 162°; C6-B7-O8-H18 -3° | 0.236 |

## O=C(O)[C@@H]1C[C@@H](c2ccccc2)C(=O)O1

| conformer | shape | ΔE (eV) |
| --- | --- | --- |
| 1 | O1-C2-O3-H16 -1°; O1-C2-C4-C5 84°; C5-C6-C7-C8 72° | 0.000 |
| 2 | O1-C2-O3-H16 2°; O1-C2-C4-C5 21°; C5-C6-C7-C8 72° | 0.042 |
| 3 | O1-C2-O3-H16 179°; O1-C2-C4-C5 -50°; C5-C6-C7-C8 173° | 0.055 |
| 4 | O1-C2-O3-H16 -1°; O1-C2-C4-C5 98°; C5-C6-C7-C8 102° | 0.068 |
| 5 | O1-C2-O3-H16 -1°; O1-C2-C4-C5 94°; C5-C6-C7-C8 -174° | 0.078 |

## O=C(O)[C@@H]1C[C@H](c2ccccc2)C(=O)O1

| conformer | shape | ΔE (eV) |
| --- | --- | --- |
| 1 | O1-C2-O3-H16 -178°; O1-C2-C4-C5 -67°; C5-C6-C7-C8 99° | 0.000 |
| 2 | O1-C2-O3-H16 -179°; O1-C2-C4-C5 -66°; C5-C6-C7-C8 -172° | 0.018 |
| 3 | O1-C2-O3-H16 -1°; O1-C2-C4-C5 -91°; C5-C6-C7-C8 10° | 0.041 |
| 4 | O1-C2-O3-H16 1°; O1-C2-C4-C5 -29°; C5-C6-C7-C8 -173° | 0.066 |
| 5 | O1-C2-O3-H16 176°; O1-C2-C4-C5 76°; C5-C6-C7-C8 107° | 0.281 |

## CC(=O)C/C=C\C(F)(F)F

| conformer | shape | ΔE (eV) |
| --- | --- | --- |
| 1 | C1-C2-C4-C5 165°; C2-C4-C5-C6 -148°; C5-C6-C7-F8 -50° | 0.000 |
| 2 | C1-C2-C4-C5 167°; C2-C4-C5-C6 -140°; C5-C6-C7-F8 -56° | 0.000 |

## O=S(=O)(/C=C/[C@@]1(NO)CC[C@@H]2CCCC[C@@]2(O)O1)c1cccnn1

| conformer | shape | ΔE (eV) |
| --- | --- | --- |
| 1 | O1-S2-C4-C5 -155°; C4-C5-C6-N7 83°; C5-C6-N7-O8 54°; C6-N7-O8-H28 -101°; C15-C16-O17-H42 66°; C5 on C6 equatorial; N7 on C6 axial; C12 on C11 equatorial; C15 on C16 equatorial; O17 on C16 axial; C10 on C11 equatorial; O17 on C16 axial; O18 on C16 equatorial; hydrogen bond O8-H···N24 2.21 Å | 0.000 |
| 2 | O1-S2-C4-C5 -1°; C4-C5-C6-N7 121°; C5-C6-N7-O8 168°; C6-N7-O8-H28 53°; C15-C16-O17-H42 42°; C5 on C6 equatorial; N7 on C6 axial; C12 on C11 equatorial; C15 on C16 equatorial; O17 on C16 axial; C10 on C11 equatorial; O17 on C16 axial; O18 on C16 equatorial; hydrogen bond O8-H···O17 1.82 Å | 0.049 |
| 3 | O1-S2-C4-C5 5°; C4-C5-C6-N7 125°; C5-C6-N7-O8 167°; C6-N7-O8-H28 53°; C15-C16-O17-H42 42°; C5 on C6 equatorial; N7 on C6 axial; C12 on C11 equatorial; C15 on C16 equatorial; O17 on C16 axial; C10 on C11 equatorial; O17 on C16 axial; O18 on C16 equatorial; hydrogen bond O8-H···O17 1.83 Å | 0.060 |
| 4 | O1-S2-C4-C5 0°; C4-C5-C6-N7 -25°; C5-C6-N7-O8 171°; C6-N7-O8-H28 -121°; C15-C16-O17-H42 173°; C5 on C6 equatorial; N7 on C6 axial; C12 on C11 equatorial; C15 on C16 equatorial; O17 on C16 axial; C10 on C11 equatorial; O17 on C16 axial; O18 on C16 equatorial; hydrogen bond O17-H···O8 1.84 Å | 0.089 |
| 5 | O1-S2-C4-C5 10°; C4-C5-C6-N7 -32°; C5-C6-N7-O8 -70°; C6-N7-O8-H28 97°; C15-C16-O17-H42 73°; hydrogen bond N7-H···O17 2.23 Å; hydrogen bond O8-H···N24 2.26 Å | 0.124 |